Calculated enthalpies of isomers (isolated molecules, 298.15 K)

C7H6ClNO3 (±0.02 eV)

{"isomer": "COC(=O)c1nccc(Cl)c1O", "relative_enthalpy_ev": 0.000}
{"isomer": "O=C(O)N(O)c1ccc(Cl)cc1", "relative_enthalpy_ev": 1.077}
{"isomer": "O=[N+]([O-])COc1cccc(Cl)c1", "relative_enthalpy_ev": 3.253}

C12H20O2 (±0.03 eV)

{"isomer": "CC(=O)C[C@@H]1CC[C@@H](C(C)(C)C)C1=O", "relative_enthalpy_ev": 0.000}
{"isomer": "CC(=O)[C@@H]1CO[C@@H]2[C@H]1CCCC[C@H]2C", "relative_enthalpy_ev": 0.515}
{"isomer": "CC[C@@H](C)[C@@]1(C(=O)OC)[C@@H]2CCC[C@@H]21", "relative_enthalpy_ev": 0.809}
{"isomer": "C=C[C@H](C[C@H](C=C)C(=O)OC)C(C)C", "relative_enthalpy_ev": 1.320}

C9H9ClOS (±0.01 eV)

{"isomer": "O=C[C@@H](/C=C/c1cccs1)CCl", "relative_enthalpy_ev": 0.000}
{"isomer": "O=C[C@@H](/C=C\\c1cccs1)CCl", "relative_enthalpy_ev": 0.068}